Bonds broken and formed (computed, isolated molecules, 298.15 K, bond dissociation enthalpies in kcal/mol, ±0.5 kcal/mol)

CC(C)(C)c1coc(CO)n1 + C → Cc1coc(CO)n1 + CC(C)C
Broken: C-C in CC(C)(C)c1coc(CO)n1 109.4, C-H in C 104.7
Formed: C-C in Cc1coc(CO)n1 112.2, C-H in CC(C)C 96.8
ΔH = 214.1 - 209.0 = 5.1 kcal/mol